# Electron affinities of radicals (computed, isolated molecules, 298.15 K, machine-learned potential, ±2 kJ/mol)

| radical | anion | electron affinity (kJ/mol) |
| --- | --- | --- |
| [CH2]S(=O)C(C=C)SC=C | C=CSC(C=C)S([CH2-])=O | 201 |
| C=CS[C](C=C)S(C)=O | C=CS[C-](C=C)S(C)=O | 206 |
| C=CS[C](C=C)S(C)(=O)=O | C=CS[C-](C=C)S(C)(=O)=O | 230 |
| [CH2]S(=O)(=O)C(C=C)SC=C | C=CSC(C=C)S([CH2-])(=O)=O | 246 |